Calculated conformers (gas phase, atoms numbered as in the SMILES, hydrogens last, ±0.004 eV)

**C=CO[C@H](/C=C/CC)[N+](=O)[O-]**

conformer	shape	energy above the lowest (eV)
1	C1-C2-O3-C4 -3°; C2-O3-C4-C5 -172°; O3-C4-C5-C6 134°; C5-C6-C7-C8 -1°; O3-C4-N9-O10 -146°	0.000
2	C1-C2-O3-C4 -3°; C2-O3-C4-C5 -172°; O3-C4-C5-C6 132°; C5-C6-C7-C8 -121°; O3-C4-N9-O10 -146°	0.005
3	C1-C2-O3-C4 -4°; C2-O3-C4-C5 -168°; O3-C4-C5-C6 -126°; C5-C6-C7-C8 -120°; O3-C4-N9-O10 -150°	0.066
4	C1-C2-O3-C4 -168°; C2-O3-C4-C5 -172°; O3-C4-C5-C6 137°; C5-C6-C7-C8 -119°; O3-C4-N9-O10 30°	0.088
5	C1-C2-O3-C4 -169°; C2-O3-C4-C5 -172°; O3-C4-C5-C6 136°; C5-C6-C7-C8 121°; O3-C4-N9-O10 31°	0.089

**C=CO[C@H](/C=C\CC)[N+](=O)[O-]**

conformer	shape	energy above the lowest (eV)
1	C1-C2-O3-C4 -4°; C2-O3-C4-C5 -171°; O3-C4-C5-C6 150°; C5-C6-C7-C8 110°; O3-C4-N9-O10 -151°	0.000
2	C1-C2-O3-C4 -3°; C2-O3-C4-C5 -172°; O3-C4-C5-C6 150°; C5-C6-C7-C8 -123°; O3-C4-N9-O10 -149°	0.016
3	C1-C2-O3-C4 -175°; C2-O3-C4-C5 -170°; O3-C4-C5-C6 150°; C5-C6-C7-C8 113°; O3-C4-N9-O10 21°	0.079
4	C1-C2-O3-C4 -176°; C2-O3-C4-C5 -171°; O3-C4-C5-C6 149°; C5-C6-C7-C8 -123°; O3-C4-N9-O10 24°	0.097